Computed reaction enthalpies from bond strengths (gas phase, 298.15 K, bond dissociation enthalpies in kcal/mol, ±0.5 kcal/mol)

O=C1CC(C2CC2)CN1F + ClCl -> O=C1CC(C2(Cl)CC2)CN1F + Cl
Broken: C-H in O=C1CC(C2CC2)CN1F 107.1, Cl-Cl in ClCl 57.8
Formed: C-Cl in O=C1CC(C2(Cl)CC2)CN1F 91.5, H-Cl in Cl 103.0
ΔH = 164.9 - 194.5 = -29.6 kcal/mol